Computed conformers (isolated molecules, atoms numbered as in the SMILES, hydrogens last, machine-learned potential, ±0.1 kcal/mol)

CN(C)CNS(=O)(=O)c1cccc(C(N)=O)c1

conformer	shape	energy above the lowest (kcal/mol)
1	C1-N2-C4-N5 65°; N2-C4-N5-S6 65°; C4-N5-S6-O7 169°; N5-S6-C9-C10 -87°; C12-C13-C14-N15 -162°	0.00
2	C1-N2-C4-N5 175°; N2-C4-N5-S6 -83°; C4-N5-S6-O7 -151°; N5-S6-C9-C10 99°; C12-C13-C14-N15 -159°	0.29
3	C1-N2-C4-N5 63°; N2-C4-N5-S6 121°; C4-N5-S6-O7 19°; N5-S6-C9-C10 -76°; C12-C13-C14-N15 -164°	0.73
4	C1-N2-C4-N5 -72°; N2-C4-N5-S6 166°; C4-N5-S6-O7 175°; N5-S6-C9-C10 87°; C12-C13-C14-N15 161°	1.02
5	C1-N2-C4-N5 -71°; N2-C4-N5-S6 164°; C4-N5-S6-O7 163°; N5-S6-C9-C10 -73°; C12-C13-C14-N15 -163°	1.60

CC(C)COC(=N)Cc1cccs1

conformer	shape	energy above the lowest (kcal/mol)
1	C1-C2-C4-O5 -63°; C2-C4-O5-C6 179°; C4-O5-C6-N7 0°; O5-C6-C8-C9 -177°; C6-C8-C9-C10 -93°	0.00
2	C1-C2-C4-O5 -175°; C2-C4-O5-C6 -180°; C4-O5-C6-N7 0°; O5-C6-C8-C9 -177°; C6-C8-C9-C10 -98°	0.01
3	C1-C2-C4-O5 63°; C2-C4-O5-C6 -176°; C4-O5-C6-N7 0°; O5-C6-C8-C9 180°; C6-C8-C9-C10 100°	0.06
4	C1-C2-C4-O5 -178°; C2-C4-O5-C6 83°; C4-O5-C6-N7 0°; O5-C6-C8-C9 -175°; C6-C8-C9-C10 -89°	0.23
5	C1-C2-C4-O5 -56°; C2-C4-O5-C6 -80°; C4-O5-C6-N7 -8°; O5-C6-C8-C9 -66°; C6-C8-C9-C10 -73°	1.19

CS[C@H]1CC[C@H]1OC(C)=O

conformer	shape	energy above the lowest (kcal/mol)
1	C1-S2-C3-C4 167°; C5-C6-O7-C8 -176°; C6-O7-C8-C9 -173°	0.00
2	C1-S2-C3-C4 79°; C5-C6-O7-C8 179°; C6-O7-C8-C9 -176°	0.84
3	C1-S2-C3-C4 -44°; C5-C6-O7-C8 179°; C6-O7-C8-C9 -175°	1.17
4	C1-S2-C3-C4 155°; C5-C6-O7-C8 173°; C6-O7-C8-C9 -177°	1.32
5	C1-S2-C3-C4 -177°; C5-C6-O7-C8 -73°; C6-O7-C8-C9 179°	1.43

CS[C@H]1CC[C@@H]1OC(C)=O

conformer	shape	energy above the lowest (kcal/mol)
1	C1-S2-C3-C4 -180°; C5-C6-O7-C8 75°; C6-O7-C8-C9 -180°	0.00
2	C1-S2-C3-C4 -66°; C5-C6-O7-C8 157°; C6-O7-C8-C9 178°	0.02
3	C1-S2-C3-C4 -54°; C5-C6-O7-C8 84°; C6-O7-C8-C9 178°	0.41
4	C1-S2-C3-C4 -52°; C5-C6-O7-C8 84°; C6-O7-C8-C9 -179°	0.42
5	C1-S2-C3-C4 73°; C5-C6-O7-C8 78°; C6-O7-C8-C9 179°	0.66

OC[C@H]1CC[C@H](c2ccncc2)C1

conformer	shape	energy above the lowest (kcal/mol)
1	H14-O1-C2-C3 180°; O1-C2-C3-C4 -62°; C5-C6-C7-C8 -61°	0.00
2	H14-O1-C2-C3 -64°; O1-C2-C3-C4 179°; C5-C6-C7-C8 -61°	0.36
3	H14-O1-C2-C3 177°; O1-C2-C3-C4 -63°; C5-C6-C7-C8 1°	0.49
4	H14-O1-C2-C3 179°; O1-C2-C3-C4 62°; C5-C6-C7-C8 -68°	0.60
5	H14-O1-C2-C3 -63°; O1-C2-C3-C4 63°; C5-C6-C7-C8 -65°	0.65

OC[C@H]1CC[C@@H](c2ccncc2)C1

conformer	shape	energy above the lowest (kcal/mol)
1	H14-O1-C2-C3 180°; O1-C2-C3-C4 -57°; C5-C6-C7-C8 -123°	0.00
2	H14-O1-C2-C3 71°; O1-C2-C3-C4 -58°; C5-C6-C7-C8 62°	0.48
3	H14-O1-C2-C3 64°; O1-C2-C3-C4 64°; C5-C6-C7-C8 -125°	0.54
4	H14-O1-C2-C3 178°; O1-C2-C3-C4 64°; C5-C6-C7-C8 -132°	0.96
5	H14-O1-C2-C3 -176°; O1-C2-C3-C4 -58°; C5-C6-C7-C8 57°	1.10